Calculated reaction enthalpies from bond strengths (isolated molecules, 298.15 K, bond dissociation enthalpies in kcal/mol, ±0.8 kcal/mol)

C#Cc1ccc(C(C)c2ccnnn2)cc1Oc1cnc[nH]1 + chlorine, ClCl -> C#Cc1ccc(C(CCl)c2ccnnn2)cc1Oc1cnc[nH]1 + hydrogen chloride, Cl; broken C-H in C#Cc1ccc(C(C)c2ccnnn2)cc1Oc1cnc[nH]1 102.3, Cl-Cl in chlorine, ClCl 57.8; formed C-Cl in C#Cc1ccc(C(CCl)c2ccnnn2)cc1Oc1cnc[nH]1 86.0, H-Cl in hydrogen chloride, Cl 103.0; ΔH 160.1 - 189.0 = -28.9 kcal/mol